Enthalpies of homolysis, computed (gas phase, 298.15 K, ±1.9 kJ/mol)

**O=C1CC(CO)CN1S**

| bond | radicals formed | enthalpy of homolysis (kJ/mol) |
| --- | --- | --- |
| N-S | O=C1CC(CO)C[N]1 + [SH] (sulfanyl radical) | 292.6 |
| S-H | O=C1CC(CO)CN1[S] + [H] (hydrogen atom) | 308.1 |
| C-C | O=C1C[CH]CN1S + [CH2]O | 353.1 |
| C-O | [CH2]C1CC(=O)N(S)C1 + [OH] (hydroxyl radical) | 391.3 |
| C-H | O=C1CC(CO)[CH]N1S + [H] (hydrogen atom) | 392.6 |
| C-H | O=C1CC([CH]O)CN1S + [H] (hydrogen atom) | 393.7 |
| C-H | O=C1[CH]C(CO)CN1S + [H] (hydrogen atom) | 396.6 |
| C-H | O=C1C[C](CO)CN1S + [H] (hydrogen atom) | 413.1 |
| O-H | [O]CC1CC(=O)N(S)C1 + [H] (hydrogen atom) | 437.8 |

**O=C1CC(Cl)CN1O**

| bond | radicals formed | enthalpy of homolysis (kJ/mol) |
| --- | --- | --- |
| N-O | O=C1CC(Cl)C[N]1 + [OH] (hydroxyl radical) | 288.5 |
| O-H | [O]N1CC(Cl)CC1=O + [H] (hydrogen atom) | 335.0 |
| C-Cl | O=C1C[CH]CN1O + [Cl] (chlorine atom) | 342.3 |
| C-H | O=C1CC(Cl)[CH]N1O + [H] (hydrogen atom) | 380.7 |
| C-H | O=C1[CH]C(Cl)CN1O + [H] (hydrogen atom) | 397.1 |
| C-H | O=C1C[C](Cl)CN1O + [H] (hydrogen atom) | 403.6 |

**O=C1CC(Cl)CN1S**

| bond | radicals formed | enthalpy of homolysis (kJ/mol) |
| --- | --- | --- |
| N-S | O=C1CC(Cl)C[N]1 + [SH] (sulfanyl radical) | 296.9 |
| S-H | O=C1CC(Cl)CN1[S] + [H] (hydrogen atom) | 313.9 |
| C-Cl | O=C1C[CH]CN1S + [Cl] (chlorine atom) | 343.0 |
| C-H | O=C1CC(Cl)[CH]N1S + [H] (hydrogen atom) | 383.9 |
| C-H | O=C1[CH]C(Cl)CN1S + [H] (hydrogen atom) | 401.5 |
| C-H | O=C1C[C](Cl)CN1S + [H] (hydrogen atom) | 402.2 |

**O=C1CC(F)CN1Br**

| bond | radicals formed | enthalpy of homolysis (kJ/mol) |
| --- | --- | --- |
| Br-N | O=C1CC(F)C[N]1 + [Br] (bromine atom) | 226.3 |
| C-H | O=C1CC(F)[CH]N1Br + [H] (hydrogen atom) | 390.6 |
| C-H | O=C1[CH]C(F)CN1Br + [H] (hydrogen atom) | 409.5 |
| C-H | O=C1C[C](F)CN1Br + [H] (hydrogen atom) | 419.6 |
| C-F | O=C1C[CH]CN1Br + [F] (fluorine atom) | 468.7 |